Electron affinities of radicals (computed, gas phase, 298.15 K, from a machine-learned potential, ±2 kJ/mol):

radical	anion	electron affinity (kJ/mol)
NC(=O)[CH]Cc1cccc(S)c1	NC(=O)[CH-]Cc1cccc(S)c1	175.0
C#CC[C](CO)C(=O)NCC(C)=O	C#CC[C-](CO)C(=O)NCC(C)=O	194.5
C#CCC(CO)C(=O)N[CH]C(C)=O	C#CCC(CO)C(=O)N[CH-]C(C)=O	206.8
CC(=O)OC(C[O])C[Si](C)(C)C	CC(=O)OC(C[O-])C[Si](C)(C)C	224.8
[CH2]C(=O)OC(CO)C[Si](C)(C)C	[CH2-]C(=O)OC(CO)C[Si](C)(C)C	231.0
NC(=O)CCc1cccc([S])c1	NC(=O)CCc1cccc([S-])c1	253.4
C#CCC(CO)C(=O)NCC([CH2])=O	C#CCC(CO)C(=O)NCC([CH2-])=O	257.2
[NH]C(=O)CCc1cccc(S)c1	[NH-]C(=O)CCc1cccc(S)c1	299.6
C#CCC(CO)C(=O)[N]CC(C)=O	C#CCC(CO)C(=O)[N-]CC(C)=O	330.8
[C]#CCC(CO)C(=O)NCC(C)=O	[C-]#CCC(CO)C(=O)NCC(C)=O	367.8